**Calculated binding of pairs of molecules (isolated molecules, best geometry found, against the relaxed molecules far apart, ±0.1 kcal/mol)**

pair: energy gained on contact (kcal/mol); closest contact
c1cc[nH+]cc1 (pyridinium) with ClC(Cl)Cl (chloroform): 9.9; H···Cl 2.32 Å
[Cl-] (chloride) with C=O (formaldehyde): 12.3; Cl···H 2.81 Å
N/C=C/[C@@H]1CO1 with c1cc[nH]c1 (pyrrole): 6.6; N···H 2.11 Å